**Enthalpies of homolysis, computed (gas phase, 298.15 K, from a machine-learned potential, ±0.02 eV)**

N#CCNC(=O)NCC(=O)O:

bond  radicals formed                              enthalpy of homolysis (eV)
O-H   N#CCNC(=O)NCC([O])=O + [H] (hydrogen atom)   4.840
C-C   [C]#N + [CH2]NC(=O)NCC(=O)O                  4.811
C-O   N#CCNC(=O)NC[C]=O + [OH] (hydroxyl radical)  4.787
N-H   N#CCNC(=O)[N]CC(=O)O + [H] (hydrogen atom)   4.582
N-H   N#CC[N]C(=O)NCC(=O)O + [H] (hydrogen atom)   4.476
C-N   N#CCN[C]=O + [NH]CC(=O)O                     4.181
C-N   N#CC[NH] + O=[C]NCC(=O)O                     4.132
C-N   N#CCNC([NH])=O + [CH2]C(=O)O                 3.837
C-H   N#C[CH]NC(=O)NCC(=O)O + [H] (hydrogen atom)  3.772
C-C   [CH2]NC(=O)NCC#N + O=[C]O                    3.768
C-H   N#CCNC(=O)N[CH]C(=O)O + [H] (hydrogen atom)  3.646
C-N   [CH2]C#N + [NH]C(=O)NCC(=O)O                 3.519

CC(CN)c1cc(F)c2ccccc2c1:

bond  radicals formed                                     enthalpy of homolysis (eV)
C-F   CC(CN)c1c[c]c2ccccc2c1 + [F] (fluorine atom)        5.488
C-H   CC(CN)c1[c]c(F)c2ccccc2c1 + [H] (hydrogen atom)     4.975
C-H   CC(CN)c1cc(F)c2[c]cccc2c1 + [H] (hydrogen atom)     4.946
C-H   CC(CN)c1[c]c2ccccc2c(F)c1 + [H] (hydrogen atom)     4.941
C-H   CC(CN)c1cc(F)c2ccc[c]c2c1 + [H] (hydrogen atom)     4.916
C-H   CC(CN)c1cc(F)c2c[c]ccc2c1 + [H] (hydrogen atom)     4.901
C-H   CC(CN)c1cc(F)c2cc[c]cc2c1 + [H] (hydrogen atom)     4.892
C-C   C[CH]CN + Fc1c[c]cc2ccccc12                         4.486
C-H   [CH2]C(CN)c1cc(F)c2ccccc2c1 + [H] (hydrogen atom)   4.399
N-H   CC(C[NH])c1cc(F)c2ccccc2c1 + [H] (hydrogen atom)    4.349
C-H   CC([CH]N)c1cc(F)c2ccccc2c1 + [H] (hydrogen atom)    3.967
C-H   C[C](CN)c1cc(F)c2ccccc2c1 + [H] (hydrogen atom)     3.802
C-N   [CH2]C(C)c1cc(F)c2ccccc2c1 + [NH2] (amino radical)  3.758
C-C   [CH3] (methyl radical) + NC[CH]c1cc(F)c2ccccc2c1    3.380
C-C   C[CH]c1cc(F)c2ccccc2c1 + [CH2]N                     3.020

CC(=O)NC(F)CCCO:

bond  radicals formed                               enthalpy of homolysis (eV)
C-F   CC(=O)N[CH]CCCO + [F] (fluorine atom)         4.827
N-H   CC(=O)[N]C(F)CCCO + [H] (hydrogen atom)       4.819
O-H   CC(=O)NC(F)CCC[O] + [H] (hydrogen atom)       4.641
C-N   CC([NH])=O + OCCC[CH]F                        4.453
C-H   CC(=O)NC(F)[CH]CCO + [H] (hydrogen atom)      4.328
C-H   CC(=O)NC(F)C[CH]CO + [H] (hydrogen atom)      4.286
C-H   CC(=O)N[C](F)CCCO + [H] (hydrogen atom)       4.280
C-H   [CH2]C(=O)NC(F)CCCO + [H] (hydrogen atom)     4.273
C-O   [CH2]CCC(F)NC(C)=O + [OH] (hydroxyl radical)  4.192
C-N   C[C]=O (acetyl radical) + [NH]C(F)CCCO        4.175
C-C   CC(=O)N[CH]F + [CH2]CCO                       4.066
C-H   CC(=O)NC(F)CC[CH]O + [H] (hydrogen atom)      4.052
C-C   [CH2]C(F)NC(C)=O + [CH2]CO                    4.042
C-C   [CH3] (methyl radical) + O=[C]NC(F)CCCO       3.914
C-C   [CH2]CC(F)NC(C)=O + [CH2]O                    3.825

CC#CC1=NCCO1:

bond  radicals formed                         enthalpy of homolysis (eV)
C-C   [C]#CC + [C]1=NCCO1                     6.024
C-C   [CH3] (methyl radical) + [C]#CC1=NCCO1  5.546
C-H   CC#CC1=NC[CH]O1 + [H] (hydrogen atom)   4.126
C-H   [CH2]C#CC1=NCCO1 + [H] (hydrogen atom)  3.899
C-H   CC#CC1=N[CH]CO1 + [H] (hydrogen atom)   3.634

CC(CCCO)OC(=O)CBr:

bond  radicals formed                                 enthalpy of homolysis (eV)
O-H   CC(CCC[O])OC(=O)CBr + [H] (hydrogen atom)       4.574
C-H   [CH2]C(CCCO)OC(=O)CBr + [H] (hydrogen atom)     4.492
C-H   CC(C[CH]CO)OC(=O)CBr + [H] (hydrogen atom)      4.319
C-H   C[C](CCCO)OC(=O)CBr + [H] (hydrogen atom)       4.312
C-H   CC([CH]CCO)OC(=O)CBr + [H] (hydrogen atom)      4.292
C-O   CC([O])CCCO + O=[C]CBr                          4.288
C-O   [CH2]CCC(C)OC(=O)CBr + [OH] (hydroxyl radical)  4.119
C-H   CC(CCCO)OC(=O)[CH]Br + [H] (hydrogen atom)      4.106
C-H   CC(CC[CH]O)OC(=O)CBr + [H] (hydrogen atom)      4.065
C-O   C[CH]CCCO + [O]C(=O)CBr                         4.037
C-C   [CH2]C(C)OC(=O)CBr + [CH2]CO                    3.979
C-C   [CH3] (methyl radical) + O=C(CBr)O[CH]CCCO      3.944
C-C   C[CH]OC(=O)CBr + [CH2]CCO                       3.934
C-C   CC(CCCO)O[C]=O + [CH2]Br                        3.875
C-C   [CH2]CC(C)OC(=O)CBr + [CH2]O                    3.788
C-Br  [CH2]C(=O)OC(C)CCCO + [Br] (bromine atom)       2.778

Cc1ccc2ccc(C=O)cc2n1:

bond  radicals formed                                 enthalpy of homolysis (eV)
C-H   Cc1ccc2ccc(C=O)[c]c2n1 + [H] (hydrogen atom)    5.012
C-H   Cc1ccc2c[c]c(C=O)cc2n1 + [H] (hydrogen atom)    4.987
C-H   Cc1ccc2[c]cc(C=O)cc2n1 + [H] (hydrogen atom)    4.893
C-H   Cc1[c]cc2ccc(C=O)cc2n1 + [H] (hydrogen atom)    4.891
C-H   Cc1c[c]c2ccc(C=O)cc2n1 + [H] (hydrogen atom)    4.880
C-C   [CH3] (methyl radical) + O=Cc1ccc2cc[c]nc2c1    4.325
C-C   Cc1ccc2cc[c]cc2n1 + [CH]=O (formyl radical)     4.312
C-H   Cc1ccc2ccc([C]=O)cc2n1 + [H] (hydrogen atom)    3.961
C-H   [CH2]c1ccc2ccc(C=O)cc2n1 + [H] (hydrogen atom)  3.942

OC1CCCC1O:

bond  radicals formed                        enthalpy of homolysis (eV)
O-H   [O]C1CCCC1O + [H] (hydrogen atom)      4.519
C-H   OC1[CH]CCC1O + [H] (hydrogen atom)     4.236
C-H   OC1C[CH]CC1O + [H] (hydrogen atom)     4.196
C-O   [OH] (hydroxyl radical) + OC1[CH]CCC1  4.092
C-H   O[C]1CCCC1O + [H] (hydrogen atom)      4.080